Calculated positions (Å), a relaxed molecule. Atoms in the order of the SMILES, hydrogens last

C/C(=C\CC#N)CCl

Double bond: C2=C3
Triple bond: C5#N6

Angles: C1–C2–C3 126°, C1–C2–C7 116°, C3–C2–C7 118°, C2–C3–C4 126°, C3–C4–C5 111°, C4–C5–N6 179°, C2–C7–Cl8 111°

| atom | x (Å) | y (Å) | z (Å) |
| --- | --- | --- | --- |
| C1 | -1.083 | 0.694 | -1.096 |
| C2 | 0.019 | -0.202 | -0.622 |
| C3 | 0.380 | -0.407 | 0.648 |
| C4 | -0.246 | 0.215 | 1.864 |
| C5 | 0.754 | 0.909 | 2.682 |
| N6 | 1.557 | 1.445 | 3.316 |
| C7 | 0.778 | -0.915 | -1.697 |
| Cl8 | -0.275 | -2.079 | -2.573 |
| H9 | -0.695 | 1.410 | -1.822 |
| H10 | -1.849 | 0.108 | -1.602 |
| H11 | -1.554 | 1.251 | -0.292 |
| H12 | 1.199 | -1.088 | 0.850 |
| H13 | -0.703 | -0.557 | 2.486 |
| H14 | -1.027 | 0.924 | 1.604 |
| H15 | 1.142 | -0.222 | -2.452 |
| H16 | 1.606 | -1.487 | -1.294 |